## Computed proton affinities (gas phase, 298.15 K, from a machine-learned potential, ±2 kJ/mol)

### CN(C[N+](=O)[O-])C(=O)CCO

ion formed: atom; proton affinity (kJ/mol)
CN(C[N+](=O)[O-])C(=[OH+])CCO: O; 888.1

### CN(C[N+](=O)[O-])C(=O)CCc1ccccc1

CN(C[N+](=O)[O-])C(=[OH+])CCc1ccccc1: O; 888.2

### CN(C[N+](=O)[O-])C(=O)CN

CN(C[N+](=O)[O-])C(=O)C[NH3+]: N; 909.4
CN(C[N+](=O)[O-])C(=[OH+])CN: O; 899.4